Bond lengths and angles (computed, isolated molecules, atoms numbered as in the SMILES, hydrogens last)

N#CC[C@@H](C=O)/C=C/CN:

| bond | length (Å) |
| --- | --- |
| N1#C2 | 1.156 |
| C2-C3 | 1.461 |
| C3-C4 | 1.531 |
| C4-C5 | 1.514 |
| C5=O6 | 1.206 |
| C4-C7 | 1.502 |
| C7=C8 | 1.332 |
| C8-C9 | 1.497 |
| C9-N10 | 1.456 |

| angle | value (degrees) |
| --- | --- |
| N1-C2-C3 | 178.5 |
| C2-C3-C4 | 111.1 |
| C3-C4-C5 | 109.9 |
| C3-C4-C7 | 112.5 |
| C5-C4-C7 | 109.2 |
| C4-C5-O6 | 124.1 |
| C4-C7-C8 | 123.6 |
| C7-C8-C9 | 124.9 |
| C8-C9-N10 | 112.2 |

N#CC[C@@H](C=O)/C=C\CN:

| bond | length (Å) |
| --- | --- |
| N1#C2 | 1.156 |
| C2-C3 | 1.461 |
| C3-C4 | 1.534 |
| C4-C5 | 1.511 |
| C5=O6 | 1.206 |
| C4-C7 | 1.506 |
| C7=C8 | 1.336 |
| C8-C9 | 1.497 |
| C9-N10 | 1.461 |

| angle | value (degrees) |
| --- | --- |
| N1-C2-C3 | 176.9 |
| C2-C3-C4 | 110.0 |
| C3-C4-C5 | 110.2 |
| C3-C4-C7 | 111.8 |
| C5-C4-C7 | 109.2 |
| C4-C5-O6 | 124.1 |
| C4-C7-C8 | 126.4 |
| C7-C8-C9 | 127.6 |
| C8-C9-N10 | 108.7 |

N#CC[C@@H](C=O)/C=C/[SiH3]:

| bond | length (Å) |
| --- | --- |
| N1#C2 | 1.156 |
| C2-C3 | 1.461 |
| C3-C4 | 1.530 |
| C4-C5 | 1.516 |
| C5=O6 | 1.205 |
| C4-C7 | 1.505 |
| C7=C8 | 1.338 |
| C8-Si9 | 1.859 |

| angle | value (degrees) |
| --- | --- |
| N1-C2-C3 | 178.5 |
| C2-C3-C4 | 111.1 |
| C3-C4-C5 | 110.0 |
| C3-C4-C7 | 112.5 |
| C5-C4-C7 | 108.6 |
| C4-C5-O6 | 123.9 |
| C4-C7-C8 | 124.8 |
| C7-C8-Si9 | 122.7 |

N#CC[C@@H](C=O)/C=C\c1ccc(C#N)cc1:

| bond | length (Å) |
| --- | --- |
| N1#C2 | 1.156 |
| C2-C3 | 1.461 |
| C3-C4 | 1.531 |
| C4-C5 | 1.517 |
| C5=O6 | 1.205 |
| C4-C7 | 1.503 |
| C7=C8 | 1.337 |
| C8-C9 | 1.477 |
| C9:C10 | 1.398 |
| C10:C11 | 1.388 |
| C11:C12 | 1.395 |
| C12-C13 | 1.434 |
| C13#N14 | 1.158 |
| C12:C15 | 1.396 |
| C15:C16 | 1.386 |
| C16:C9 | 1.398 |

| angle | value (degrees) |
| --- | --- |
| N1-C2-C3 | 177.2 |
| C2-C3-C4 | 110.8 |
| C3-C4-C5 | 109.8 |
| C3-C4-C7 | 112.7 |
| C5-C4-C7 | 107.9 |
| C4-C5-O6 | 123.9 |
| C4-C7-C8 | 126.5 |
| C7-C8-C9 | 126.4 |
| C8-C9-C10 | 121.5 |
| C8-C9-C16 | 119.4 |
| C10-C9-C16 | 119.1 |
| C9-C10-C11 | 120.5 |
| C10-C11-C12 | 119.8 |
| C11-C12-C13 | 120.0 |

N#CC/C=C/[C@@H](C#N)C=O:

| bond | length (Å) |
| --- | --- |
| N1#C2 | 1.156 |
| C2-C3 | 1.461 |
| C3-C4 | 1.504 |
| C4=C5 | 1.329 |
| C5-C6 | 1.502 |
| C6-C7 | 1.463 |
| C7#N8 | 1.156 |
| C6-C9 | 1.536 |
| C9=O10 | 1.199 |

| angle | value (degrees) |
| --- | --- |
| N1-C2-C3 | 178.7 |
| C2-C3-C4 | 113.3 |
| C3-C4-C5 | 124.6 |
| C4-C5-C6 | 124.1 |
| C5-C6-C7 | 113.7 |
| C5-C6-C9 | 112.4 |
| C7-C6-C9 | 109.1 |
| C6-C7-N8 | 178.6 |
| C6-C9-O10 | 122.8 |